Calculated positions (Å), relaxed molecules. Atoms in no particular order

atom,x (Å),y (Å),z (Å)
H1,2.514,1.632,-1.506
H2,-0.191,0.664,-0.990
C3,1.142,3.032,1.152
C4,-0.010,1.207,2.395
H5,-2.907,-1.460,0.559
C6,-0.449,0.503,1.139
H7,1.015,4.110,1.265
C8,-0.337,-1.020,1.296
H9,-0.922,-1.314,2.173
C10,-0.420,-2.945,-1.986
O11,1.617,0.452,-0.043
C12,0.313,1.014,-0.081
H13,1.005,2.763,3.353
H14,1.114,-2.222,-0.664
C15,-0.836,-1.759,0.086
C16,0.706,2.332,2.405
H17,-3.747,-2.587,-1.466
C18,2.307,0.588,-1.262
H19,2.211,2.862,1.000
C20,-2.206,-1.871,-0.158
H21,0.702,-1.279,1.492
C22,0.050,-2.305,-0.843
H23,-1.506,0.734,0.961
H24,-0.668,2.904,-0.013
H25,0.281,-3.366,-2.693
C26,-1.787,-3.044,-2.219
H27,3.253,0.063,-1.155
H28,1.738,0.141,-2.085
H29,0.792,2.927,-0.982
C30,-2.681,-2.506,-1.298
C31,0.360,2.538,-0.060
H32,-2.154,-3.541,-3.106
H33,-0.300,0.750,3.334

Bonds of each atom but hydrogen, with their lengths:
C3: H7 1.091, C16 1.500, H19 1.093, C31 1.525
C4: C6 1.505, C16 1.334, H33 1.084
C6: C4 1.505, C8 1.535, C12 1.526, H23 1.096
C8: C6 1.535, H9 1.094, C15 1.503, H21 1.089
C10: C22 1.392, H25 1.081, C26 1.390
O11: C12 1.420, C18 1.407
C12: H2 1.097, C6 1.526, O11 1.420, C31 1.525
C15: C8 1.503, C20 1.396, C22 1.395
C16: C3 1.500, C4 1.334, H13 1.083
C18: H1 1.092, O11 1.407, H27 1.087, H28 1.096
C20: H5 1.084, C15 1.396, C30 1.389
C22: C10 1.392, H14 1.082, C15 1.395
C26: C10 1.390, C30 1.392, H32 1.081
C30: H17 1.082, C20 1.389, C26 1.392
C31: C3 1.525, C12 1.525, H24 1.092, H29 1.090

Double bond: C4=C16
Aromatic bonds: C10:C22, C10:C26, C15:C20, C15:C22, C20:C30, C26:C30

SMILES: CO[C@@H]1CCC=C[C@@H]1Cc1ccccc1

Atoms in the order of the SMILES: C18, O11, C12, C31, C3, C16, C4, C6, C8, C15, C22, C10, C26, C30, C20

---

atom,x (Å),y (Å),z (Å)
C1,-0.972,0.868,0.962
H2,1.107,-1.166,-0.868
C3,0.742,-0.209,-0.490
H4,-2.294,-2.456,1.179
H5,0.819,-2.725,2.585
H6,-1.323,-0.743,-0.358
H7,0.139,1.692,-1.320
C8,2.391,2.203,-2.516
H9,1.721,-1.634,1.406
H10,1.525,0.212,0.148
H11,-2.800,1.104,-0.053
C12,0.571,0.752,-1.656
H13,-2.281,-1.153,2.353
C14,-2.107,1.502,0.677
C15,-0.532,-0.424,0.326
H16,-1.531,-2.705,2.756
C17,-0.395,-1.494,1.390
H18,2.340,0.118,-2.791
C19,1.850,0.994,-2.382
H20,-2.371,2.431,1.163
C21,-1.694,-1.983,1.959
H22,1.901,3.081,-2.119
H23,-0.289,1.286,1.696
H24,3.333,2.344,-3.025
Cl25,-0.629,0.078,-2.830
C26,0.779,-1.970,1.812

Bonds of each atom but hydrogen, with their lengths:
C1: C14 1.331, C15 1.506, H23 1.086
C3: H2 1.092, H10 1.094, C12 1.521, C15 1.528
C8: C19 1.331, H22 1.081, H24 1.080
C12: C3 1.521, H7 1.088, C19 1.490, Cl25 1.809
C14: C1 1.331, H11 1.082, H20 1.081
C15: C1 1.506, C3 1.528, H6 1.093, C17 1.515
C17: C15 1.515, C21 1.500, C26 1.335
C19: C8 1.331, C12 1.490, H18 1.084
C21: H4 1.092, H13 1.090, H16 1.088, C17 1.500
Cl25: C12 1.809
C26: H5 1.081, H9 1.079, C17 1.335

Double bonds: C1=C14, C8=C19, C17=C26

SMILES: C=C[C@@H](Cl)C[C@H](C=C)C(=C)C

Atoms in the order of the SMILES: C8, C19, C12, Cl25, C3, C15, C1, C14, C17, C26, C21